# Electron affinities of radicals, calculated (gas phase, 298.15 K, ±2 kJ/mol)

| radical | anion | electron affinity (kJ/mol) |
| --- | --- | --- |
| C=CC1CCC(=O)[C](OC(C)=O)C1 | C=CC1CCC(=O)[C-](OC(C)=O)C1 | 178 |
| C=CC1C[CH]C(=O)C(OC(C)=O)C1 | C=CC1C[CH-]C(=O)C(OC(C)=O)C1 | 195 |
| [CH2]C(=O)CC(C=C)OC=CCC=C | C=CCC=COC(C=C)CC([CH2-])=O | 208 |
| [CH2]C(=O)OC1CC(C=C)CCC1=O | C=CC1CCC(=O)C(OC([CH2-])=O)C1 | 209 |
| C=CCC=COC([CH]C(C)=O)C=C | C=CCC=COC(C=C)[CH-]C(C)=O | 224 |
| CC(=O)OC(=O)[CH]OC(F)(F)F | CC(=O)OC(=O)[CH-]OC(F)(F)F | 271 |
| [CH2]C(=O)OC(=O)COC(F)(F)F | [CH2-]C(=O)OC(=O)COC(F)(F)F | 280 |